## Deprotonation enthalpies of CNC(=O)c1cccc(C(N)=O)c1 (computed, gas phase, 298.15 K, ±2 kJ/mol)

ion formed,atom,deprotonation enthalpy (kJ/mol)
C[N-]C(=O)c1cccc(C(N)=O)c1,N,1454.6
CNC(=O)c1cccc(C([NH-])=O)c1,N,1456.9